**Bond dissociation enthalpy by substituent (computed, gas phase, 298.15 K, machine-learned potential, ±2 kJ/mol)**

substituent: molecule; product; bond dissociation enthalpy (kJ/mol)
acetyl: COCCCC(C)=O; COCC[CH]C(C)=O + [H]; 387
hydroxy: COCCCO; COCC[CH]O + [H]; 391
cyclopropyl: COCCCC1CC1; COCC[CH]C1CC1 + [H]; 408
aminomethyl: COCCCCN; COCC[CH]CN + [H]; 413
methylsulfinyl: COCCCS(C)=O; COCC[CH]S(C)=O + [H]; 413
methyl: CCCCOC; C[CH]CCOC + [H]; 414
methylsulfonyl: COCCCS(C)(=O)=O; COCC[CH]S(C)(=O)=O + [H]; 418
trifluoromethyl: COCCCC(F)(F)F; COCC[CH]C(F)(F)F + [H]; 428

dimethylamino: CN(C)c1ccc2c(S(C)(=O)=O)c[nH]c2c1; CN(C)c1ccc2c(c1)[N]C=C2S(C)(=O)=O + [H]; 368
acetamido: CC(=O)Nc1ccc2c(S(C)(=O)=O)c[nH]c2c1; CC(=O)Nc1ccc2c(c1)[N]C=C2S(C)(=O)=O + [H]; 396
methyl: Cc1ccc2c(S(C)(=O)=O)c[nH]c2c1; Cc1ccc2c(c1)[N]C=C2S(C)(=O)=O + [H]; 398
acetoxy: CC(=O)Oc1ccc2c(S(C)(=O)=O)c[nH]c2c1; CC(=O)Oc1ccc2c(c1)[N]C=C2S(C)(=O)=O + [H]; 400
tert-butyl: CC(C)(C)c1ccc2c(S(C)(=O)=O)c[nH]c2c1; CC(C)(C)c1ccc2c(c1)[N]C=C2S(C)(=O)=O + [H]; 400
ethynyl: C#Cc1ccc2c(S(C)(=O)=O)c[nH]c2c1; C#Cc1ccc2c(c1)[N]C=C2S(C)(=O)=O + [H]; 401
formyl: CS(=O)(=O)c1c[nH]c2cc(C=O)ccc12; CS(=O)(=O)C1=C[N]c2cc(C=O)ccc21 + [H]; 410
methylsulfonyl: CS(=O)(=O)c1ccc2c(S(C)(=O)=O)c[nH]c2c1; CS(=O)(=O)C1=C[N]c2cc(S(C)(=O)=O)ccc21 + [H]; 414

acetamido: CC(=O)Nc1cnc(C#N)nc1; CC(=O)Nc1[c]nc(C#N)nc1 + [H]; 445
acetyl: CC(=O)c1cnc(C#N)nc1; CC(=O)c1[c]nc(C#N)nc1 + [H]; 447
benzyl: N#Cc1ncc(Cc2ccccc2)cn1; N#Cc1n[c]c(Cc2ccccc2)cn1 + [H]; 449
methyl: Cc1cnc(C#N)nc1; Cc1[c]nc(C#N)nc1 + [H]; 449
mercapto: N#Cc1ncc(S)cn1; N#Cc1n[c]c(S)cn1 + [H]; 450
isopropyl: CC(C)c1cnc(C#N)nc1; CC(C)c1[c]nc(C#N)nc1 + [H]; 451
methylsulfonyl: CS(=O)(=O)c1cnc(C#N)nc1; CS(=O)(=O)c1[c]nc(C#N)nc1 + [H]; 456
cyano: N#Cc1cnc(C#N)nc1; N#Cc1[c]nc(C#N)nc1 + [H]; 458